# Bonds broken and formed, computed (isolated molecules, 298.15 K, bond dissociation enthalpies in kcal/mol, machine-learned potential, ±0.6 kcal/mol)

COC(=O)C1CCC(=O)C(C)C1 + C -> COC + CC1CC(C=O)CCC1=O; broken O-C in COC(=O)C1CCC(=O)C(C)C1 100.3, C-H in C 104.7; formed O-C in COC 83.5, C-H in CC1CC(C=O)CCC1=O 89.3; ΔH 205.0 - 172.8 = 32.2 kcal/mol

COC(=O)C1CCC(=O)C(CO)C1 + CCl -> C + COC(=O)C1CCC(=O)C(CO)C1Cl; broken H-C in COC(=O)C1CCC(=O)C(CO)C1 99.6, C-Cl in CCl 83.6; formed H-C in C 104.7, C-Cl in COC(=O)C1CCC(=O)C(CO)C1Cl 83.4; ΔH 183.2 - 188.1 = -4.9 kcal/mol